**Bond dissociation enthalpies (computed, isolated molecules, 298.15 K, machine-learned potential, ±3 kJ/mol)**

**O=C(OC[N+](=O)[O-])c1cccc(S)c1**

bond  radicals formed                                         bond dissociation enthalpy (kJ/mol)
C-H   O=C(OC[N+](=O)[O-])c1[c]ccc(S)c1 + hydrogen atom, [H]   479
C-H   O=C(OC[N+](=O)[O-])c1[c]c(S)ccc1 + hydrogen atom, [H]   477
C-H   O=C(OC[N+](=O)[O-])c1cc[c]c(S)c1 + hydrogen atom, [H]   475
C-H   O=C(OC[N+](=O)[O-])c1c[c]cc(S)c1 + hydrogen atom, [H]   474
C-C   O=[C]OC[N+](=O)[O-] + Sc1c[c]ccc1                       464
C-O   O=[C]c1cccc(S)c1 + [O]C[N+](=O)[O-]                     415
C-H   O=C(O[CH][N+](=O)[O-])c1cccc(S)c1 + hydrogen atom, [H]  407
C-S   O=C(OC[N+](=O)[O-])c1c[c]ccc1 + sulfanyl radical, [SH]  368
C-O   [O]C(=O)c1cccc(S)c1 + [CH2][N+](=O)[O-]                 366
S-H   O=C(OC[N+](=O)[O-])c1cccc([S])c1 + hydrogen atom, [H]   341
C-N   [CH2]OC(=O)c1cccc(S)c1 + O=[N+][O-]                     244

**O=C(OC[N+](=O)[O-])c1ccccc1**

bond  radicals formed                                      bond dissociation enthalpy (kJ/mol)
C-H   O=C(OC[N+](=O)[O-])c1[c]cccc1 + hydrogen atom, [H]   476
C-H   O=C(OC[N+](=O)[O-])c1c[c]ccc1 + hydrogen atom, [H]   474
C-H   O=C(OC[N+](=O)[O-])c1cc[c]cc1 + hydrogen atom, [H]   473
C-C   O=[C]OC[N+](=O)[O-] + phenyl radical, [c]1ccccc1     465
C-O   O=[C]c1ccccc1 + [O]C[N+](=O)[O-]                     415
C-H   O=C(O[CH][N+](=O)[O-])c1ccccc1 + hydrogen atom, [H]  405
C-O   [O]C(=O)c1ccccc1 + [CH2][N+](=O)[O-]                 365
C-N   [CH2]OC(=O)c1ccccc1 + O=[N+][O-]                     245

**O=C(OCc1ccccc1)c1cccc(Br)c1**

bond  radicals formed                                       bond dissociation enthalpy (kJ/mol)
C-H   O=C(OCc1ccccc1)c1[c]c(Br)ccc1 + hydrogen atom, [H]    481
C-H   O=C(OCc1ccccc1)c1[c]ccc(Br)c1 + hydrogen atom, [H]    479
C-H   O=C(OCc1ccccc1)c1cc[c]c(Br)c1 + hydrogen atom, [H]    477
C-H   O=C(OCc1ccccc1)c1c[c]cc(Br)c1 + hydrogen atom, [H]    473
C-H   O=C(OCc1cc[c]cc1)c1cccc(Br)c1 + hydrogen atom, [H]    472
C-H   O=C(OCc1[c]cccc1)c1cccc(Br)c1 + hydrogen atom, [H]    472
C-H   O=C(OCc1c[c]ccc1)c1cccc(Br)c1 + hydrogen atom, [H]    472
C-C   O=[C]OCc1ccccc1 + Brc1c[c]ccc1                        448
C-C   [CH2]OC(=O)c1cccc(Br)c1 + phenyl radical, [c]1ccccc1  426
C-O   O=[C]c1cccc(Br)c1 + [O]Cc1ccccc1                      422
C-H   O=C(O[CH]c1ccccc1)c1cccc(Br)c1 + hydrogen atom, [H]   361
C-Br  O=C(OCc1ccccc1)c1c[c]ccc1 + bromine atom, [Br]        343
C-O   [O]C(=O)c1cccc(Br)c1 + benzyl radical, [CH2]c1ccccc1  324

**O=C(OCc1ccccc1)c1cccc(CO)c1**

bond  radicals formed                                          bond dissociation enthalpy (kJ/mol)
C-H   O=C(OCc1ccccc1)c1[c]ccc(CO)c1 + hydrogen atom, [H]       477
C-H   O=C(OCc1ccccc1)c1[c]c(CO)ccc1 + hydrogen atom, [H]       476
C-H   O=C(OCc1ccccc1)c1cc[c]c(CO)c1 + hydrogen atom, [H]       472
C-H   O=C(OCc1ccccc1)c1c[c]cc(CO)c1 + hydrogen atom, [H]       472
C-H   O=C(OCc1cc[c]cc1)c1cccc(CO)c1 + hydrogen atom, [H]       472
C-H   O=C(OCc1[c]cccc1)c1cccc(CO)c1 + hydrogen atom, [H]       471
C-H   O=C(OCc1c[c]ccc1)c1cccc(CO)c1 + hydrogen atom, [H]       471
C-C   O=[C]OCc1ccccc1 + OCc1c[c]ccc1                           449
O-H   [O]Cc1cccc(C(=O)OCc2ccccc2)c1 + hydrogen atom, [H]       439
C-C   [CH2]OC(=O)c1cccc(CO)c1 + phenyl radical, [c]1ccccc1     425
C-O   O=[C]c1cccc(CO)c1 + [O]Cc1ccccc1                         420
C-C   O=C(OCc1ccccc1)c1c[c]ccc1 + [CH2]O                       416
C-H   O=C(O[CH]c1ccccc1)c1cccc(CO)c1 + hydrogen atom, [H]      360
C-H   O=C(OCc1ccccc1)c1cccc([CH]O)c1 + hydrogen atom, [H]      348
C-O   [CH2]c1cccc(C(=O)OCc2ccccc2)c1 + hydroxyl radical, [OH]  341
C-O   [O]C(=O)c1cccc(CO)c1 + benzyl radical, [CH2]c1ccccc1     321

**O=C(OCc1ccccc1)c1cccc(Cl)c1**

bond  radicals formed                                       bond dissociation enthalpy (kJ/mol)
C-H   O=C(OCc1ccccc1)c1[c]c(Cl)ccc1 + hydrogen atom, [H]    483
C-H   O=C(OCc1ccccc1)c1[c]ccc(Cl)c1 + hydrogen atom, [H]    479
C-H   O=C(OCc1ccccc1)c1cc[c]c(Cl)c1 + hydrogen atom, [H]    479
C-H   O=C(OCc1ccccc1)c1c[c]cc(Cl)c1 + hydrogen atom, [H]    473
C-H   O=C(OCc1[c]cccc1)c1cccc(Cl)c1 + hydrogen atom, [H]    472
C-H   O=C(OCc1cc[c]cc1)c1cccc(Cl)c1 + hydrogen atom, [H]    472
C-H   O=C(OCc1c[c]ccc1)c1cccc(Cl)c1 + hydrogen atom, [H]    472
C-C   O=[C]OCc1ccccc1 + Clc1c[c]ccc1                        448
C-C   [CH2]OC(=O)c1cccc(Cl)c1 + phenyl radical, [c]1ccccc1  426
C-O   O=[C]c1cccc(Cl)c1 + [O]Cc1ccccc1                      422
C-Cl  O=C(OCc1ccccc1)c1c[c]ccc1 + chlorine atom, [Cl]       405
C-H   O=C(O[CH]c1ccccc1)c1cccc(Cl)c1 + hydrogen atom, [H]   361
C-O   [O]C(=O)c1cccc(Cl)c1 + benzyl radical, [CH2]c1ccccc1  323

**O=C(OCc1ccccc1)c1cccc(O)c1**

bond  radicals formed                                      bond dissociation enthalpy (kJ/mol)
C-H   O=C(OCc1ccccc1)c1[c]ccc(O)c1 + hydrogen atom, [H]    480
C-H   O=C(OCc1ccccc1)c1[c]c(O)ccc1 + hydrogen atom, [H]    479
C-H   O=C(OCc1ccccc1)c1cc[c]c(O)c1 + hydrogen atom, [H]    476
C-H   O=C(OCc1ccccc1)c1c[c]cc(O)c1 + hydrogen atom, [H]    473
C-H   O=C(OCc1[c]cccc1)c1cccc(O)c1 + hydrogen atom, [H]    472
C-H   O=C(OCc1cc[c]cc1)c1cccc(O)c1 + hydrogen atom, [H]    472
C-H   O=C(OCc1c[c]ccc1)c1cccc(O)c1 + hydrogen atom, [H]    471
C-O   O=C(OCc1ccccc1)c1c[c]ccc1 + hydroxyl radical, [OH]   468
C-C   O=[C]OCc1ccccc1 + Oc1c[c]ccc1                        450
C-C   [CH2]OC(=O)c1cccc(O)c1 + phenyl radical, [c]1ccccc1  425
C-O   O=[C]c1cccc(O)c1 + [O]Cc1ccccc1                      420
O-H   [O]c1cccc(C(=O)OCc2ccccc2)c1 + hydrogen atom, [H]    371
C-H   O=C(O[CH]c1ccccc1)c1cccc(O)c1 + hydrogen atom, [H]   362
C-O   [O]C(=O)c1cccc(O)c1 + benzyl radical, [CH2]c1ccccc1  321